Conformers (calculated, gas phase, atoms numbered as in the SMILES, hydrogens last, from a machine-learned potential, ±0.1 kcal/mol)

CNc1cccc([C@@H](C)[C@@H](C#N)[C@@H](C)c2ccccc2)c1:

conformer: shape, ΔE (kcal/mol)
- 1: C1-N2-C3-C4 -167°; C6-C7-C8-C9 115°; C7-C8-C10-C11 -75°; C8-C10-C13-C14 57°; C10-C13-C15-C16 -69°, 0.00
- 2: C1-N2-C3-C4 -163°; C6-C7-C8-C9 -51°; C7-C8-C10-C11 52°; C8-C10-C13-C14 -179°; C10-C13-C15-C16 -65°, 0.53
- 3: C1-N2-C3-C4 -164°; C6-C7-C8-C9 -55°; C7-C8-C10-C11 51°; C8-C10-C13-C14 180°; C10-C13-C15-C16 -68°, 0.58
- 4: C1-N2-C3-C4 17°; C6-C7-C8-C9 -57°; C7-C8-C10-C11 53°; C8-C10-C13-C14 -179°; C10-C13-C15-C16 115°, 1.04
- 5: C1-N2-C3-C4 19°; C6-C7-C8-C9 -59°; C7-C8-C10-C11 -73°; C8-C10-C13-C14 60°; C10-C13-C15-C16 -65°, 1.12

CNc1cccc([C@@H](C)[C@@H](C#N)[C@H](C)c2ccccc2)c1:

- 1: C1-N2-C3-C4 18°; C6-C7-C8-C9 118°; C7-C8-C10-C11 -71°; C8-C10-C13-C14 -180°; C10-C13-C15-C16 57°, 0.00
- 2: C1-N2-C3-C4 -19°; C6-C7-C8-C9 114°; C7-C8-C10-C11 -73°; C8-C10-C13-C14 -179°; C10-C13-C15-C16 59°, 0.22
- 3: C1-N2-C3-C4 -18°; C6-C7-C8-C9 119°; C7-C8-C10-C11 -72°; C8-C10-C13-C14 -178°; C10-C13-C15-C16 58°, 0.22
- 4: C1-N2-C3-C4 168°; C6-C7-C8-C9 168°; C7-C8-C10-C11 156°; C8-C10-C13-C14 180°; C10-C13-C15-C16 56°, 1.89
- 5: C1-N2-C3-C4 16°; C6-C7-C8-C9 129°; C7-C8-C10-C11 -70°; C8-C10-C13-C14 -89°; C10-C13-C15-C16 -114°, 2.09

CNc1cccc([C@@H](C)[C@H](C#N)[C@@H](C)c2ccccc2)c1:

- 1: C1-N2-C3-C4 164°; C6-C7-C8-C9 136°; C7-C8-C10-C11 -70°; C8-C10-C13-C14 -178°; C10-C13-C15-C16 -61°, 0.00
- 2: C1-N2-C3-C4 -164°; C6-C7-C8-C9 -61°; C7-C8-C10-C11 179°; C8-C10-C13-C14 66°; C10-C13-C15-C16 93°, 0.31
- 3: C1-N2-C3-C4 -17°; C6-C7-C8-C9 -64°; C7-C8-C10-C11 178°; C8-C10-C13-C14 66°; C10-C13-C15-C16 93°, 0.34
- 4: C1-N2-C3-C4 18°; C6-C7-C8-C9 120°; C7-C8-C10-C11 179°; C8-C10-C13-C14 66°; C10-C13-C15-C16 -86°, 0.50

CNc1cccc(/C=N/O)c1:

- 1: C1-N2-C3-C4 165°; C6-C7-C8-N9 180°; C8-N9-O10-H20 180°, 0.00
- 2: C1-N2-C3-C4 -19°; C6-C7-C8-N9 179°; C8-N9-O10-H20 -180°, 0.30
- 3: C1-N2-C3-C4 -17°; C6-C7-C8-N9 1°; C8-N9-O10-H20 180°, 0.51
- 4: C1-N2-C3-C4 -164°; C6-C7-C8-N9 0°; C8-N9-O10-H20 180°, 0.56

CNc1cccc(/C=N\O)c1:

- 1: C1-N2-C3-C4 166°; C6-C7-C8-N9 -180°; C8-N9-O10-H20 -180°, 0.00
- 2: C1-N2-C3-C4 -18°; C6-C7-C8-N9 178°; C8-N9-O10-H20 180°, 0.09
- 3: C1-N2-C3-C4 165°; C6-C7-C8-N9 1°; C8-N9-O10-H20 180°, 0.43
- 4: C1-N2-C3-C4 17°; C6-C7-C8-N9 -2°; C8-N9-O10-H20 -180°, 0.55

CNc1cccc(/C=N/c2nscc2C(=O)OC)c1:

- 1: C1-N2-C3-C4 -166°; C6-C7-C8-N9 -180°; C8-N9-C10-N11 43°; C13-C14-C15-O16 12°; C14-C15-O17-C18 180°, 0.00
- 2: C1-N2-C3-C4 166°; C6-C7-C8-N9 177°; C8-N9-C10-N11 42°; C13-C14-C15-O16 -167°; C14-C15-O17-C18 -179°, 0.19
- 3: C1-N2-C3-C4 18°; C6-C7-C8-N9 178°; C8-N9-C10-N11 39°; C13-C14-C15-O16 10°; C14-C15-O17-C18 -180°, 0.53
- 4: C1-N2-C3-C4 19°; C6-C7-C8-N9 177°; C8-N9-C10-N11 42°; C13-C14-C15-O16 -166°; C14-C15-O17-C18 -178°, 0.55
- 5: C1-N2-C3-C4 -165°; C6-C7-C8-N9 1°; C8-N9-C10-N11 -44°; C13-C14-C15-O16 -10°; C14-C15-O17-C18 180°, 0.72